Conformers, computed (gas phase, atoms numbered as in the SMILES, hydrogens last, machine-learned potential, ±0.1 kcal/mol):

**O=S(=O)(Nc1ccncc1)[C@H]1CSC[C@@H]2CCCS[C@@H]21**

conformer,shape,energy above the lowest (kcal/mol)
1,O1-S2-N4-C5 -169°; S2-N4-C5-C6 -34°; O1-S2-C11-C12 -86°,0.00
2,O1-S2-N4-C5 -177°; S2-N4-C5-C6 49°; O1-S2-C11-C12 50°; S2 on C11 axial; C16 on C15 equatorial; S19 on C20 axial; C14 on C15 axial; C11 on C20 equatorial,1.03
3,O1-S2-N4-C5 19°; S2-N4-C5-C6 17°; O1-S2-C11-C12 -63°; S2 on C11 axial; C16 on C15 equatorial; S19 on C20 axial; C14 on C15 axial; C11 on C20 equatorial,1.33
4,O1-S2-N4-C5 -59°; S2-N4-C5-C6 -149°; O1-S2-C11-C12 175°,2.88
5,O1-S2-N4-C5 54°; S2-N4-C5-C6 141°; O1-S2-C11-C12 42°,3.55

**CC(C)[C@H](Cl)CCC1CC1**

conformer,shape,energy above the lowest (kcal/mol)
1,C1-C2-C4-Cl5 64°; C2-C4-C6-C7 -171°; C4-C6-C7-C8 61°; C6-C7-C8-C9 -161°,0.00
2,C1-C2-C4-Cl5 64°; C2-C4-C6-C7 -169°; C4-C6-C7-C8 176°; C6-C7-C8-C9 -153°,0.42
3,C1-C2-C4-Cl5 -63°; C2-C4-C6-C7 56°; C4-C6-C7-C8 178°; C6-C7-C8-C9 -152°,0.83
4,C1-C2-C4-Cl5 -62°; C2-C4-C6-C7 56°; C4-C6-C7-C8 180°; C6-C7-C8-C9 84°,0.85
5,C1-C2-C4-Cl5 64°; C2-C4-C6-C7 -63°; C4-C6-C7-C8 -62°; C6-C7-C8-C9 94°,0.99

**C=CO[C@H](C)/C=C/C(=C)C**

conformer,shape,energy above the lowest (kcal/mol)
1,C1-C2-O3-C4 0°; C2-O3-C4-C5 -164°; O3-C4-C6-C7 -134°; C6-C7-C8-C9 180°,0.00
2,C1-C2-O3-C4 176°; C2-O3-C4-C5 -172°; O3-C4-C6-C7 -124°; C6-C7-C8-C9 179°,0.81
3,C1-C2-O3-C4 0°; C2-O3-C4-C5 -80°; O3-C4-C6-C7 1°; C6-C7-C8-C9 -179°,1.01
4,C1-C2-O3-C4 -174°; C2-O3-C4-C5 -162°; O3-C4-C6-C7 7°; C6-C7-C8-C9 -180°,1.04

**C=CO[C@H](C)/C=C\C(=C)C**

conformer,shape,energy above the lowest (kcal/mol)
1,C1-C2-O3-C4 2°; C2-O3-C4-C5 -162°; O3-C4-C6-C7 -131°; C6-C7-C8-C9 -46°,0.00
2,C1-C2-O3-C4 -2°; C2-O3-C4-C5 -164°; O3-C4-C6-C7 -146°; C6-C7-C8-C9 179°,0.60
3,C1-C2-O3-C4 0°; C2-O3-C4-C5 -81°; O3-C4-C6-C7 -132°; C6-C7-C8-C9 -47°,1.49
4,C1-C2-O3-C4 1°; C2-O3-C4-C5 -81°; O3-C4-C6-C7 -143°; C6-C7-C8-C9 -177°,1.74
5,C1-C2-O3-C4 -3°; C2-O3-C4-C5 -167°; O3-C4-C6-C7 -165°; C6-C7-C8-C9 56°,1.88

**S=C(COc1ccccc1)Cc1ccccc1**

conformer,shape,energy above the lowest (kcal/mol)
1,S1-C2-C3-O4 -152°; C2-C3-O4-C5 72°; C3-O4-C5-C6 -179°; S1-C2-C11-C12 -105°; C2-C11-C12-C13 82°,0.00
2,S1-C2-C3-O4 155°; C2-C3-O4-C5 -84°; C3-O4-C5-C6 -169°; S1-C2-C11-C12 -92°; C2-C11-C12-C13 -113°,0.32
3,S1-C2-C3-O4 -144°; C2-C3-O4-C5 -170°; C3-O4-C5-C6 -6°; S1-C2-C11-C12 -113°; C2-C11-C12-C13 -100°,0.55
4,S1-C2-C3-O4 -142°; C2-C3-O4-C5 -170°; C3-O4-C5-C6 179°; S1-C2-C11-C12 -113°; C2-C11-C12-C13 77°,0.59

**CCO[C@H]1CO[C@]2(C=O)[C@H]([C@H]1Br)[C@H]2C(=O)OC/C=N\O**

conformer,shape,energy above the lowest (kcal/mol)
1,C1-C2-O3-C4 -173°; C2-O3-C4-C5 173°; O6-C7-C8-O9 180°; C10-C13-C14-O15 153°; C13-C14-O16-C17 179°,0.00
2,C1-C2-O3-C4 -76°; C2-O3-C4-C5 122°; O6-C7-C8-O9 175°; C10-C13-C14-O15 -31°; C13-C14-O16-C17 -178°,0.25
3,C1-C2-O3-C4 168°; C2-O3-C4-C5 67°; O6-C7-C8-O9 177°; C10-C13-C14-O15 -32°; C13-C14-O16-C17 -178°,0.48
4,C1-C2-O3-C4 -175°; C2-O3-C4-C5 172°; O6-C7-C8-O9 178°; C10-C13-C14-O15 155°; C13-C14-O16-C17 176°,0.98
5,C1-C2-O3-C4 -62°; C2-O3-C4-C5 177°; O6-C7-C8-O9 179°; C10-C13-C14-O15 -31°; C13-C14-O16-C17 -178°,3.88